Electron affinities of radicals (computed, isolated molecules, 298.15 K, from a machine-learned potential, ±0.02 eV):

radical: anion, electron affinity (eV)
[CH2]C(=O)Nc1cnnnc1: [CH2-]C(=O)Nc1cnnnc1, 2.662
CC(=O)[N]c1cnnnc1: CC(=O)[N-]c1cnnnc1, 3.736